Calculated proton affinity by substituent (isolated molecules, 298.15 K, from a machine-learned potential, ±0.6 kcal/mol)

| substituent | molecule | product | proton affinity (kcal/mol) |
| --- | --- | --- | --- |
| hydroxy | CS(=O)(=O)CNC(=O)C(N)O | CS(=O)(=O)CNC(=[OH+])C(N)O | 208.0 |
| methoxycarbonyl | COC(=O)C(N)C(=O)NCS(C)(=O)=O | COC(=O)C(N)C(=[OH+])NCS(C)(=O)=O | 215.7 |
| ethyl | CCC(N)C(=O)NCS(C)(=O)=O | CCC(N)C(=[OH+])NCS(C)(=O)=O | 217.1 |
| allyl | C=CCC(N)C(=O)NCS(C)(=O)=O | C=CCC(N)C(=[OH+])NCS(C)(=O)=O | 218.6 |
| cyclopropyl | CS(=O)(=O)CNC(=O)C(N)C1CC1 | CS(=O)(=O)CNC(=[OH+])C(N)C1CC1 | 218.7 |